Vibrations (computed, isolated molecules, harmonic)

**CCC[C@@H]1CCC[C@H]2CN(C)CN[C@@]12B(O)O, C12H25BN2O2**

Frequencies (harmonic, cm-1): 44, 56, 68, 97, 102, 140, 154, 173, 181, 228, 243, 253, 261, 276, 300, 328, 330, 335, 385, 406, 427, 443, 480, 491, 518, 529, 584, 600, 623, 672, 710, 721, 746, 827, 852, 860, 879, 891, 914, 923, 935, 980, 996, 1012, 1022, 1042, 1050, 1056, 1069, 1073, 1082, 1099, 1122, 1128, 1133, 1149, 1153, 1170, 1192, 1205, 1226, 1241, 1259, 1271, 1283, 1295, 1310, 1316, 1323, 1338, 1349, 1358, 1374, 1383, 1391, 1394, 1398, 1405, 1407, 1416, 1418, 1436, 1459, 1491, 1493, 1496, 1498, 1501, 1502, 1507, 1510, 1511, 1515, 1516, 1521, 2930, 2939, 2952, 3004, 3010, 3015, 3025, 3026, 3032, 3033, 3036, 3054, 3056, 3072, 3072, 3075, 3077, 3086, 3104, 3107, 3113, 3121, 3465, 3762, 3837
Zero-point energy: 238.5 kcal/mol
Entropy at 298.15 K (vibrations below 60 cm^-1 counted as 60): 548.3 J/(mol K)
Rotational constants (GHz): 0.531, 0.376, 0.332

**N#CCNCC(F)(F)F, C4H5F3N2**

Frequencies (harmonic, cm-1): 41, 67, 115, 169, 220, 316, 359, 370, 396, 544, 559, 588, 688, 796, 860, 899, 954, 978, 1090, 1178, 1202, 1213, 1288, 1307, 1344, 1371, 1449, 1479, 1505, 1525, 2285, 3019, 3075, 3108, 3129, 3538
Zero-point energy: 61.5 kcal/mol
Entropy at 298.15 K (vibrations below 60 cm^-1 counted as 60): 392.9 J/(mol K)
Rotational constants (GHz): 3.412, 0.803, 0.749